Calculated conformers (gas phase, atoms numbered as in the SMILES, hydrogens last, from a machine-learned potential, ±0.1 kcal/mol)

CCO[C@@H]1CCC[C@@H](CC=O)[C@H]1N(C)c1ccncc1:

conformer: shape | relative energy (kcal/mol)
- 1: C1-C2-O3-C4 -82°; C2-O3-C4-C5 -83°; C7-C8-C9-C10 -72°; C8-C9-C10-O11 -5°; C8-C12-N13-C14 42°; O3 on C4 axial; C9 on C8 equatorial; N13 on C12 axial | 0.00
- 2: C1-C2-O3-C4 176°; C2-O3-C4-C5 -164°; C7-C8-C9-C10 -159°; C8-C9-C10-O11 8°; C8-C12-N13-C14 67° | 0.82
- 3: C1-C2-O3-C4 -180°; C2-O3-C4-C5 -84°; C7-C8-C9-C10 69°; C8-C9-C10-O11 142°; C8-C12-N13-C14 83°; O3 on C4 axial; C9 on C8 equatorial; N13 on C12 axial | 1.68
- 4: C1-C2-O3-C4 78°; C2-O3-C4-C5 -138°; C7-C8-C9-C10 -172°; C8-C9-C10-O11 17°; C8-C12-N13-C14 69° | 2.17
- 5: C1-C2-O3-C4 -85°; C2-O3-C4-C5 -86°; C7-C8-C9-C10 -72°; C8-C9-C10-O11 -6°; C8-C12-N13-C14 -121° | 3.42

CCO[C@@H]1CCC[C@H](CC=O)[C@H]1N(C)c1ccncc1:

- 1: C1-C2-O3-C4 179°; C2-O3-C4-C5 -139°; C7-C8-C9-C10 75°; C8-C9-C10-O11 8°; C8-C12-N13-C14 49°; O3 on C4 equatorial; C9 on C8 equatorial; N13 on C12 equatorial | 0.00
- 2: C1-C2-O3-C4 -80°; C2-O3-C4-C5 -100°; C7-C8-C9-C10 69°; C8-C9-C10-O11 -121°; C8-C12-N13-C14 49°; O3 on C4 equatorial; C9 on C8 equatorial; N13 on C12 equatorial | 2.37
- 3: C1-C2-O3-C4 -70°; C2-O3-C4-C5 -67°; C7-C8-C9-C10 173°; C8-C9-C10-O11 140°; C8-C12-N13-C14 79°; O3 on C4 equatorial; C9 on C8 equatorial; N13 on C12 equatorial | 2.56
- 4: C1-C2-O3-C4 -176°; C2-O3-C4-C5 -79°; C7-C8-C9-C10 170°; C8-C9-C10-O11 142°; C8-C12-N13-C14 77°; O3 on C4 equatorial; C9 on C8 equatorial; N13 on C12 equatorial | 2.61
- 5: C1-C2-O3-C4 -179°; C2-O3-C4-C5 -141°; C7-C8-C9-C10 -71°; C8-C9-C10-O11 -136°; C8-C12-N13-C14 52°; O3 on C4 equatorial; C9 on C8 equatorial; N13 on C12 equatorial | 3.62

CCO[C@@H]1CCC[C@H](CN(CC(N)=O)C(=O)OC)O1:

- 1: C1-C2-O3-C4 -64°; C2-O3-C4-C5 -146°; C7-C8-C9-N10 -163°; C8-C9-N10-C11 134°; C9-N10-C11-C12 -93°; O3 on C4 equatorial; C9 on C8 equatorial; hydrogen bond N13-H···O19 1.91 Å | 0.00
- 2: C1-C2-O3-C4 173°; C2-O3-C4-C5 -174°; C7-C8-C9-N10 177°; C8-C9-N10-C11 95°; C9-N10-C11-C12 84°; O3 on C4 equatorial; C9 on C8 equatorial | 1.93
- 3: C1-C2-O3-C4 -98°; C2-O3-C4-C5 -174°; C7-C8-C9-N10 -179°; C8-C9-N10-C11 -28°; C9-N10-C11-C12 -75°; O3 on C4 equatorial; C9 on C8 equatorial; hydrogen bond N13-H···O16 2.13 Å | 2.06
- 4: C1-C2-O3-C4 83°; C2-O3-C4-C5 -170°; C7-C8-C9-N10 66°; C8-C9-N10-C11 76°; C9-N10-C11-C12 -108°; O3 on C4 equatorial; C9 on C8 equatorial | 3.05
- 5: C1-C2-O3-C4 171°; C2-O3-C4-C5 -177°; C7-C8-C9-N10 175°; C8-C9-N10-C11 89°; C9-N10-C11-C12 91° | 5.74

CCO[C@@H]1CCC[C@@H](COc2sccc2[C@@H](O)c2nnn[nH]2)C1:

- 1: C1-C2-O3-C4 169°; C2-O3-C4-C5 -174°; C7-C8-C9-O10 174°; C8-C9-O10-C11 68°; C9-O10-C11-S12 23°; O3 on C4 axial; C9 on C8 equatorial | 0.00
- 2: C1-C2-O3-C4 172°; C2-O3-C4-C5 -166°; C7-C8-C9-O10 67°; C8-C9-O10-C11 -174°; C9-O10-C11-S12 11°; O3 on C4 axial; C9 on C8 equatorial | 2.28
- 3: C1-C2-O3-C4 -84°; C2-O3-C4-C5 -84°; C7-C8-C9-O10 -62°; C8-C9-O10-C11 175°; C9-O10-C11-S12 33°; O3 on C4 axial; C9 on C8 equatorial; hydrogen bond O17-H···N19 2.12 Å | 2.41
- 4: C1-C2-O3-C4 -168°; C2-O3-C4-C5 -66°; C7-C8-C9-O10 65°; C8-C9-O10-C11 -163°; C9-O10-C11-S12 -7°; O3 on C4 axial; C9 on C8 equatorial | 3.21
- 5: C1-C2-O3-C4 180°; C2-O3-C4-C5 -159°; C7-C8-C9-O10 -66°; C8-C9-O10-C11 174°; C9-O10-C11-S12 15°; O3 on C4 equatorial; C9 on C8 axial | 4.26

CCO[C@@H]1CCC[C@H](COc2sccc2[C@@H](O)c2nnn[nH]2)C1:

- 1: C1-C2-O3-C4 -176°; C2-O3-C4-C5 -158°; C7-C8-C9-O10 -180°; C8-C9-O10-C11 179°; C9-O10-C11-S12 25°; O3 on C4 equatorial; C9 on C8 equatorial; hydrogen bond O17-H···N19 2.25 Å | 0.00
- 2: C1-C2-O3-C4 84°; C2-O3-C4-C5 -155°; C7-C8-C9-O10 -176°; C8-C9-O10-C11 -78°; C9-O10-C11-S12 80°; O3 on C4 equatorial; C9 on C8 equatorial; hydrogen bond O17-H···N19 2.12 Å | 1.34
- 3: C1-C2-O3-C4 -85°; C2-O3-C4-C5 -84°; C7-C8-C9-O10 76°; C8-C9-O10-C11 -78°; C9-O10-C11-S12 -49°; O3 on C4 equatorial; C9 on C8 equatorial | 1.36
- 4: C1-C2-O3-C4 -170°; C2-O3-C4-C5 -64°; C7-C8-C9-O10 -56°; C8-C9-O10-C11 -152°; C9-O10-C11-S12 -19°; hydrogen bond N22-H···O3 1.86 Å | 3.22
- 5: C1-C2-O3-C4 176°; C2-O3-C4-C5 -162°; C7-C8-C9-O10 -177°; C8-C9-O10-C11 173°; C9-O10-C11-S12 28° | 5.86

CCO[C@@H]1CCC[C@H](NC(=O)c2ccc(Cl)c(C)c2)CC1:

- 1: C1-C2-O3-C4 179°; C2-O3-C4-C5 -154°; C7-C8-N9-C10 151°; C8-N9-C10-O11 -1°; N9-C10-C12-C13 -26° | 0.00
- 2: C1-C2-O3-C4 84°; C2-O3-C4-C5 -151°; C7-C8-N9-C10 155°; C8-N9-C10-O11 -4°; N9-C10-C12-C13 20° | 0.88
- 3: C1-C2-O3-C4 179°; C2-O3-C4-C5 -82°; C7-C8-N9-C10 159°; C8-N9-C10-O11 4°; N9-C10-C12-C13 -24° | 0.96
- 4: C1-C2-O3-C4 -169°; C2-O3-C4-C5 -69°; C7-C8-N9-C10 80°; C8-N9-C10-O11 4°; N9-C10-C12-C13 -21° | 1.24
- 5: C1-C2-O3-C4 110°; C2-O3-C4-C5 -69°; C7-C8-N9-C10 156°; C8-N9-C10-O11 -6°; N9-C10-C12-C13 -160° | 2.36